**Reaction enthalpies from bond strengths (calculated, isolated molecules, 298.15 K, bond dissociation enthalpies in kJ/mol, from a machine-learned potential, ±2 kJ/mol)**

CC(C)CN(C=O)CO + hydrogen bromide (Br) -> CC(C)CBr + O=CNCO: ΔH 6 kJ/mol
  broken: C-N in CC(C)CN(C=O)CO 401, Br-H in hydrogen bromide (Br) 365
  formed: C-Br in CC(C)CBr 300, N-H in O=CNCO 460

CCCN(C=O)CSC + chloromethane (CCl) -> dimethyl sulfide (CSC) + CCCN(C=O)CCl: ΔH 2 kJ/mol
  broken: S-C in CCCN(C=O)CSC 282, C-Cl in chloromethane (CCl) 350
  formed: S-C in dimethyl sulfide (CSC) 304, C-Cl in CCCN(C=O)CCl 326